Heats of reaction (computed, isolated molecules, 298.15 K, from a machine-learned potential, ±3 kJ/mol)

reaction: type; heat of reaction (kJ/mol); ΔG (kJ/mol); log10 K
C=C=CCC=O + water, O ⇌ CC(O)=CCC=O: addition of water to the C=C bond; -127.8; -76.4; 13.4
C=C=CCC=O + methane, C ⇌ C=C=CC + acetaldehyde, CC=O: exchange of groups with methane; 6.3; -1.9; 0.3
C=C=CCC=O + hydrogen cyanide, C#N ⇌ C=C=CCC(O)C#N: addition of hydrogen cyanide to the carbonyl group; -61.7; -14.5; 2.5
C=C=CCC=O + hydrogen bromide, Br ⇌ C=C(Br)CCC=O: addition of hydrogen bromide to the C=C bond; -119.0; -72.6; 12.7
C=C=CCC=O + bromine, BrBr ⇌ C=C(Br)C(Br)CC=O: addition of bromine to the C=C bond; -157.7; -108.4; 19.0
C=C=CCC=O + hydrogen chloride, Cl ⇌ C=C(Cl)CCC=O: addition of hydrogen chloride to the C=C bond; -114.8; -68.7; 12.0
C=C=CCC=O + hydrogen bromide, Br ⇌ C=CC(Br)CC=O: addition of hydrogen bromide to the C=C bond; -113.0; -66.9; 11.7
C=C=CCC=O + hydroxylamine, NO ⇌ C=C=CCC=NO + water, O: oxime formation; -54.6; -48.8; 8.5
CC(=O)COC(=O)c1cccc(F)c1 + water, O ⇌ CC(=O)CO + O=C(O)c1cccc(F)c1: hydrolysis of the C(=O)-O bond; 3.1; -5.8; 1.0
CC(=O)COC(=O)c1cccc(F)c1 + chlorine, ClCl ⇌ CC(=O)COC(=O)c1cc(F)cc(Cl)c1 + hydrogen chloride, Cl: chlorination of the aromatic ring; -117.7; -115.0; 20.1
CC(=O)COC(=O)c1cccc(F)c1 + methanol, CO ⇌ COC(C)(O)COC(=O)c1cccc(F)c1: addition of methanol to the carbonyl group; -48.0; 11.2; -2.0
CC(=O)COC(=O)c1cccc(F)c1 + chlorine, ClCl ⇌ CC(=O)C(Cl)OC(=O)c1cccc(F)c1 + hydrogen chloride, Cl: chlorination of a saturated carbon; -112.6; -111.0; 19.5
CC(=O)COC(=O)c1cccc(F)c1 + chlorine, ClCl ⇌ CC(=O)COC(=O)c1cccc(F)c1Cl + hydrogen chloride, Cl: chlorination of the aromatic ring; -92.5; -90.0; 15.8
CC(=O)COC(=O)c1cccc(F)c1 + nitric acid, O[N+](=O)[O-] ⇌ CC(=O)COC(=O)c1cc(F)ccc1[N+](=O)[O-] + water, O: nitration of the aromatic ring with nitric acid; -98.0; -91.4; 16.0
CC(=O)COC(=O)c1cccc(F)c1 + hydroxylamine, NO ⇌ CC(COC(=O)c1cccc(F)c1)=NO + water, O: oxime formation; -46.3; -41.6; 7.3
CC(=O)COC(=O)c1cccc(F)c1 + water, O ⇌ CC(O)(O)COC(=O)c1cccc(F)c1: hydration of the carbonyl group; -32.7; 19.0; -3.3
C=CC=CS(C)=O + 1,3-butadiene, C=CC=C ⇌ C=CC1CC=CCC1S(C)=O: Diels-Alder reaction with 1,3-butadiene; -151.3; -89.5; 15.7
C=CC=CS(C)=O + ethylene, C=C ⇌ CS(=O)C1C=CCCC1: Diels-Alder reaction with ethylene; -173.8; -115.1; 20.2
C=CC=CS(C)=O + 1,3-butadiene, C=CC=C ⇌ CS(=O)C=CC1CC=CCC1: Diels-Alder reaction with 1,3-butadiene; -151.6; -91.1; 16.0
C=CC=CS(C)=O + hydrogen, [H][H] ⇌ C=CCCS(C)=O: hydrogenation of the C=C bond; -106.4; -72.2; 12.7
C=CC=CS(C)=O + water, O ⇌ C=CC(O)CS(C)=O: addition of water to the C=C bond; -38.3; 10.6; -1.9
C=CC=CS(C)=O + hydrogen bromide, Br ⇌ CC(Br)C=CS(C)=O: addition of hydrogen bromide to the C=C bond; -61.7; -17.6; 3.1
C=CC=CS(C)=O + bromine, BrBr ⇌ C=CC(Br)C(Br)S(C)=O: addition of bromine to the C=C bond; -94.5; -47.0; 8.2
C=CC=CS(C)=O + hydrogen chloride, Cl ⇌ C=CCC(Cl)S(C)=O: addition of hydrogen chloride to the C=C bond; -42.3; 2.1; -0.4
C#CCC=CCSC + chlorine, ClCl ⇌ C#CC(Cl)C=CCSC + hydrogen chloride, Cl: chlorination of a saturated carbon; -110.0; -107.1; 18.8
C#CCC=CCSC + hydrogen, [H][H] ⇌ C#CCCCCSC: hydrogenation of the C=C bond; -117.8; -78.9; 13.8
C#CCC=CCSC + water, O ⇌ C#CCCC(O)CSC: addition of water to the C=C bond; -52.8; -3.9; 0.7
C#CCC=CCSC + hydrogen bromide, Br ⇌ C#CCCC(Br)CSC: addition of hydrogen bromide to the C=C bond; -69.1; -23.3; 4.1
C#CCC=CCSC + methane, C ⇌ propyne, C#CC + CC=CCSC: exchange of groups with methane; 4.9; -1.1; 0.2
C#CCC=CCSC + hydrogen peroxide, OO ⇌ C#CCC=CCS(C)=O + water, O: oxidation of the sulfur atom with hydrogen peroxide; -216.9; -210.5; 36.9
C#CCC=CCSC + 1,3-butadiene, C=CC=C ⇌ C#CCC1CC=CCC1CSC: Diels-Alder reaction with 1,3-butadiene; -165.5; -99.5; 17.4
C#CCC=CCSC + methane, C ⇌ acetylene, C#C + CCC=CCSC: exchange of groups with methane; 26.8; 26.1; -4.6
CC(=O)OCC(=O)C(=O)C[SiH3] + methylamine, CN ⇌ CN=C(C[SiH3])C(=O)COC(C)=O + water, O: imine formation with methylamine; -22.3; -15.8; 2.8
CC(=O)OCC(=O)C(=O)C[SiH3] + hydrogen cyanide, C#N ⇌ CC(=O)OCC(=O)C(O)(C#N)C[SiH3]: addition of hydrogen cyanide to the carbonyl group; -45.0; 3.9; -0.7
CC(=O)OCC(=O)C(=O)C[SiH3] + methylamine, CN ⇌ CN=C(COC(C)=O)C(=O)C[SiH3] + water, O: imine formation with methylamine; -18.2; -9.3; 1.6
CC(=O)OCC(=O)C(=O)C[SiH3] + hydrogen cyanide, C#N ⇌ CC(=O)OCC(O)(C#N)C(=O)C[SiH3]: addition of hydrogen cyanide to the carbonyl group; -59.1; -8.8; 1.5
CC(=O)OCC(=O)C(=O)C[SiH3] + hydroxylamine, NO ⇌ CC(=O)OCC(=NO)C(=O)C[SiH3] + water, O: oxime formation; -56.3; -46.5; 8.1
CC(=O)OCC(=O)C(=O)C[SiH3] + hydroxylamine, NO ⇌ CC(=O)OCC(=O)C(C[SiH3])=NO + water, O: oxime formation; -63.1; -55.3; 9.7
CC(=O)OCC(=O)C(=O)C[SiH3] + methane, C ⇌ CC(=O)C(=O)C[SiH3] + methyl acetate, COC(C)=O: exchange of groups with methane; 9.5; -4.5; 0.8
CC(=O)OCC(=O)C(=O)C[SiH3] + hydrogen, [H][H] ⇌ CC(=O)OCC(O)C(=O)C[SiH3]: hydrogenation of the C=O bond; -84.3; -46.5; 8.2
CC(C)(C)CC(=O)OP(=O)(O)O + chlorine, ClCl ⇌ CC(C)(C)C(Cl)C(=O)OP(=O)(O)O + hydrogen chloride, Cl: chlorination of a saturated carbon; -107.8; -103.9; 18.2
CC(C)(C)CC(=O)OP(=O)(O)O + water, O ⇌ CC(C)(C)CC(=O)O + phosphoric acid, O=P(O)(O)O: hydrolysis of the phosphate; -14.8; -22.0; 3.9
CC(C)(C)CC(=O)OP(=O)(O)O + methane, C ⇌ CCC(C)(C)C + O=COP(=O)(O)O: exchange of groups with methane; 49.4; 38.0; -6.7
CC(C)(C)CC(=O)OP(=O)(O)O + methane, C ⇌ isobutane, CC(C)C + CCC(=O)OP(=O)(O)O: exchange of groups with methane; 17.2; 6.1; -1.1
CC(C)(C)CC(=O)OP(=O)(O)O + chlorine, ClCl ⇌ CC(C)(CCl)CC(=O)OP(=O)(O)O + hydrogen chloride, Cl: chlorination of a saturated carbon; -121.7; -118.3; 20.7